# Enthalpies of isomers of C10H20O4Si (calculated, isolated molecules, 298.15 K, machine-learned potential, ±3 kJ/mol)

{"isomer": "COC(=O)C[C@H](C)OC(=O)C[Si](C)(C)C", "enthalpy_above_the_lowest_of_these_kj_per_mol": 0.0}
{"isomer": "CC(=O)OCC(=O)O[C@H](C)C[Si](C)(C)C", "enthalpy_above_the_lowest_of_these_kj_per_mol": 8.1}